Bond dissociation enthalpies, computed (isolated molecules, 298.15 K, some bonds left out, ±0.5 kcal/mol):

C=Cc1cc[nH]n1:

| bond | radicals formed | bond dissociation enthalpy (kcal/mol) |
| --- | --- | --- |
| N-H | C=CC1=N[N]C=C1 + hydrogen atom ([H]) | 101.3 |
| C-H | C=[C]c1cc[nH]n1 + hydrogen atom ([H]) | 107.6 |
| C-H | [CH]=Cc1cc[nH]n1 + hydrogen atom ([H]) | 111.4 |
| C-H | C=Cc1c[c][nH]n1 + hydrogen atom ([H]) | 119.4 |
| C-H | C=Cc1[c]c[nH]n1 + hydrogen atom ([H]) | 120.4 |
| C-C | vinyl radical ([CH]=C) + [c]1cc[nH]n1 | 122.1 |

O=C(c1cccc(C#Cc2ccccn2)c1)c1cn(CO)nn1:

| bond | radicals formed | bond dissociation enthalpy (kcal/mol) |
| --- | --- | --- |
| C-O | [CH2]n1cc(C(=O)c2cccc(C#Cc3ccccn3)c2)nn1 + hydroxyl radical ([OH]) | 91.6 |
| C-H | O=C(c1cccc(C#Cc2ccccn2)c1)c1cn([CH]O)nn1 + hydrogen atom ([H]) | 92.4 |
| C-N | O=C(C1=C[N]N=N1)c1cccc(C#Cc2ccccn2)c1 + [CH2]O | 96.1 |
| C-C | O=[C]c1cn(CO)nn1 + C(#Cc1ccccn1)c1c[c]ccc1 | 100.3 |
| C-C | O=[C]c1cccc(C#Cc2ccccn2)c1 + OCn1c[c]nn1 | 105.3 |
| C-H | O=C(c1cccc(C#Cc2ccc[c]n2)c1)c1cn(CO)nn1 + hydrogen atom ([H]) | 107.1 |
| O-H | [O]Cn1cc(C(=O)c2cccc(C#Cc3ccccn3)c2)nn1 + hydrogen atom ([H]) | 107.6 |
| C-H | O=C(c1cccc(C#Cc2c[c]ccn2)c1)c1cn(CO)nn1 + hydrogen atom ([H]) | 112.1 |
| C-H | O=C(c1[c]ccc(C#Cc2ccccn2)c1)c1cn(CO)nn1 + hydrogen atom ([H]) | 112.8 |
| C-H | O=C(c1c[c]cc(C#Cc2ccccn2)c1)c1cn(CO)nn1 + hydrogen atom ([H]) | 112.8 |
| C-H | O=C(c1cccc(C#Cc2cc[c]cn2)c1)c1cn(CO)nn1 + hydrogen atom ([H]) | 113.5 |
| C-H | O=C(c1[c]c(C#Cc2ccccn2)ccc1)c1cn(CO)nn1 + hydrogen atom ([H]) | 113.5 |
| C-H | O=C(c1cccc(C#Cc2[c]cccn2)c1)c1cn(CO)nn1 + hydrogen atom ([H]) | 113.9 |
| C-H | O=C(c1cc[c]c(C#Cc2ccccn2)c1)c1cn(CO)nn1 + hydrogen atom ([H]) | 114.1 |
| C-H | O=C(c1cccc(C#Cc2ccccn2)c1)c1[c]n(CO)nn1 + hydrogen atom ([H]) | 122.6 |
| C-C | [C]#Cc1cccc(C(=O)c2cn(CO)nn2)c1 + [c]1ccccn1 | 132.2 |

C#CCOC(=O)COS(C)(=O)=O:

| bond | radicals formed | bond dissociation enthalpy (kcal/mol) |
| --- | --- | --- |
| C-O | C#C[CH2] + CS(=O)(=O)OCC([O])=O | 77.7 |
| C-S | C#CCOC(=O)CO[S](=O)=O + methyl radical ([CH3]) | 79.0 |
| C-O | C#CCOC([CH2])=O + CS([O])(=O)=O | 81.6 |
| O-S | C#CCOC(=O)C[O] + C[S](=O)=O | 83.0 |
| C-H | C#C[CH]OC(=O)COS(C)(=O)=O + hydrogen atom ([H]) | 88.2 |
| C-C | C#CCO[C]=O + [CH2]OS(C)(=O)=O | 92.2 |
| C-H | C#CCOC(=O)[CH]OS(C)(=O)=O + hydrogen atom ([H]) | 95.3 |
| C-O | C#CC[O] + CS(=O)(=O)OC[C]=O | 100.7 |
| C-H | C#CCOC(=O)COS([CH2])(=O)=O + hydrogen atom ([H]) | 104.8 |
| C-C | [C]#C + [CH2]OC(=O)COS(C)(=O)=O | 121.5 |
| C-H | [C]#CCOC(=O)COS(C)(=O)=O + hydrogen atom ([H]) | 133.9 |

CP(C)CC(=N)Cl:

| bond | radicals formed | bond dissociation enthalpy (kcal/mol) |
| --- | --- | --- |
| C-P | C[P]C + [CH2]C(=N)Cl | 66.3 |
| C-P | methyl radical ([CH3]) + C[P]CC(=N)Cl | 74.5 |
| C-Cl | CP(C)C[C]=N + chlorine atom ([Cl]) | 86.2 |
| C-C | [CH2]P(C)C + N=[C]Cl | 88.4 |
| C-H | CP(C)[CH]C(=N)Cl + hydrogen atom ([H]) | 88.5 |
| N-H | CP(C)CC(=[N])Cl + hydrogen atom ([H]) | 95.6 |
| C-H | [CH2]P(C)CC(=N)Cl + hydrogen atom ([H]) | 97.5 |

CCc1cc(C2CC2)n[nH]1:

| bond | radicals formed | bond dissociation enthalpy (kcal/mol) |
| --- | --- | --- |
| C-C | methyl radical ([CH3]) + [CH2]c1cc(C2CC2)n[nH]1 | 76.8 |
| C-H | C[CH]c1cc(C2CC2)n[nH]1 + hydrogen atom ([H]) | 86.9 |
| N-H | CCC1=CC(C2CC2)=N[N]1 + hydrogen atom ([H]) | 99.2 |
| C-H | CCc1cc([C]2CC2)n[nH]1 + hydrogen atom ([H]) | 101.0 |
| C-H | [CH2]Cc1cc(C2CC2)n[nH]1 + hydrogen atom ([H]) | 101.2 |
| C-H | CCc1cc(C2[CH]C2)n[nH]1 + hydrogen atom ([H]) | 109.4 |
| C-C | ethyl radical ([CH2]C) + [c]1cc(C2CC2)n[nH]1 | 109.5 |
| C-C | CCc1c[c]n[nH]1 + [CH]1CC1 | 118.1 |
| C-H | CCc1[c]c(C2CC2)n[nH]1 + hydrogen atom ([H]) | 120.0 |

C=Cc1coc(-c2ccccc2)n1:

| bond | radicals formed | bond dissociation enthalpy (kcal/mol) |
| --- | --- | --- |
| C-H | C=[C]c1coc(-c2ccccc2)n1 + hydrogen atom ([H]) | 110.3 |
| C-H | [CH]=Cc1coc(-c2ccccc2)n1 + hydrogen atom ([H]) | 112.8 |
| C-H | C=Cc1coc(-c2c[c]ccc2)n1 + hydrogen atom ([H]) | 112.9 |
| C-H | C=Cc1coc(-c2cc[c]cc2)n1 + hydrogen atom ([H]) | 112.9 |
| C-H | C=Cc1coc(-c2[c]cccc2)n1 + hydrogen atom ([H]) | 113.8 |
| C-H | C=Cc1[c]oc(-c2ccccc2)n1 + hydrogen atom ([H]) | 121.2 |
| C-C | vinyl radical ([CH]=C) + [c]1coc(-c2ccccc2)n1 | 124.4 |
| C-C | C=Cc1co[c]n1 + phenyl radical ([c]1ccccc1) | 127.9 |